Computed vibrations (isolated molecules, harmonic)

**C=C(C)/C=C/C=C/C=C/c1cccs1, C13H14S**

Vibrational wavenumbers, cm⁻¹: 30, 38, 39, 77, 101, 154, 162, 210, 214, 220, 244, 312, 341, 365, 399, 472, 504, 506, 519, 585, 594, 647, 705, 705, 706, 767, 812, 842, 859, 871, 873, 896, 906, 913, 937, 977, 1000, 1020, 1040, 1063, 1068, 1098, 1164, 1169, 1208, 1238, 1253, 1290, 1318, 1322, 1329, 1340, 1359, 1398, 1416, 1448, 1471, 1490, 1505, 1556, 1624, 1653, 1665, 1678, 3036, 3098, 3133, 3136, 3139, 3142, 3146, 3146, 3152, 3161, 3208, 3226, 3237, 3255
Zero-point energy: 6.193 eV
Entropy at 298.15 K (vibrations below 60 cm^-1 counted as 60): 504.8 J/(mol K)
Rotational constants (GHz): 2.944, 0.144, 0.138

**C=C(C)/C=C/C=C/C=C\c1cccs1, C13H14S**

Vibrational wavenumbers, cm⁻¹: 27, 32, 48, 76, 105, 163, 185, 202, 213, 221, 258, 295, 359, 381, 445, 483, 508, 524, 537, 583, 590, 643, 705, 708, 756, 772, 802, 849, 860, 862, 871, 898, 907, 918, 955, 982, 999, 1023, 1040, 1061, 1068, 1092, 1106, 1144, 1181, 1214, 1256, 1281, 1320, 1322, 1329, 1354, 1392, 1414, 1439, 1450, 1478, 1490, 1506, 1562, 1612, 1652, 1659, 1676, 3035, 3098, 3133, 3140, 3142, 3147, 3150, 3160, 3169, 3173, 3215, 3229, 3238, 3255
Zero-point energy: 6.207 eV
Entropy at 298.15 K (vibrations below 60 cm^-1 counted as 60): 502.3 J/(mol K)
Rotational constants (GHz): 1.631, 0.180, 0.165